# Geometry and vibrations (computed, isolated molecules, Å, at the energy minimum)

## CN(C)C1C=CNC=C1, C7H12N2

21
CN(C)C1C=CNC=C1 C7H12N2
H -0.53 -0.73 2.04
C 1.48 -0.48 -0.83
C -0.82 -0.43 1.04
H -2.90 -1.36 -1.28
H 1.91 -0.43 1.81
C -1.83 0.40 -1.39
C 2.08 0.51 1.26
H 1.89 1.34 1.93
N 1.25 0.63 0.08
H 2.52 -0.45 -1.15
H 3.13 0.53 0.96
H -0.77 2.19 -1.20
H -2.09 -2.11 0.78
H 1.29 -1.46 -0.36
H 0.85 -0.38 -1.70
C -1.68 -1.20 0.37
C -0.96 1.21 -0.78
N -2.11 -0.87 -0.91
H -0.18 1.61 1.16
C -0.18 0.80 0.43
H -2.36 0.68 -2.29

Harmonic vibrations (cm^-1): 79, 92, 213, 248, 260, 289, 358, 372, 392, 446, 515, 549, 624, 676, 732, 756, 864, 907, 944, 949, 990, 1018, 1032, 1052, 1072, 1118, 1145, 1188, 1218, 1219, 1243, 1294, 1350, 1387, 1407, 1436, 1457, 1464, 1489, 1501, 1509, 1519, 1524, 1674, 1722, 2948, 2958, 3020, 3066, 3076, 3112, 3127, 3190, 3198, 3211, 3217, 3682
Zero-point energy: 115.9 kcal/mol
Entropy at 298.15 K (vibrations below 60 cm^-1 counted as 60): 381.9 J/(mol K)
Rotational constants (GHz): 3.101, 1.280, 1.178

## C[Si](C)(C)[C@](N)(C#N)C[SiH3], C6H16N2Si2

26
C[Si](C)(C)[C@](N)(C#N)C[SiH3] C6H16N2Si2
H 0.95 0.98 -2.39
H 2.56 -2.44 -0.48
H -1.63 -0.48 2.07
Si 1.14 -0.43 -0.36
C 1.58 -2.22 -0.04
N -0.70 -0.61 1.68
H -0.87 1.69 -0.81
C -1.04 1.32 0.20
H 0.85 -2.89 -0.50
C 1.17 -0.06 -2.18
H 2.16 -0.27 -2.59
H -3.76 1.22 -0.32
H 1.64 -2.44 1.02
N -2.21 -1.63 -1.27
H -0.36 1.87 0.86
H 3.29 0.49 0.39
C -0.66 -0.17 0.28
H 0.45 -0.68 -2.72
H -0.50 -1.60 1.75
H -3.15 1.23 2.00
Si -2.81 1.77 0.66
C -1.55 -0.96 -0.59
H -2.93 3.24 0.71
H 2.09 0.59 1.67
C 2.25 0.71 0.60
H 2.07 1.76 0.34

Harmonic vibrations (cm^-1): 46, 60, 99, 108, 122, 145, 156, 163, 169, 185, 196, 202, 216, 237, 277, 297, 316, 372, 466, 518, 549, 594, 635, 686, 692, 705, 710, 745, 768, 774, 834, 852, 870, 871, 885, 942, 948, 967, 968, 1016, 1140, 1214, 1246, 1288, 1292, 1298, 1316, 1436, 1458, 1462, 1463, 1470, 1473, 1480, 1662, 2239, 2250, 2257, 2272, 3026, 3029, 3031, 3031, 3088, 3108, 3111, 3112, 3113, 3118, 3123, 3482, 3571
Zero-point energy: 130.1 kcal/mol
Entropy at 298.15 K (vibrations below 60 cm^-1 counted as 60): 516.2 J/(mol K)
Rotational constants (GHz): 1.334, 0.661, 0.592

## C=C/C=C\C=N/c1ccc(OC)cc1, C12H13NO

27
C=C/C=C\C=N/c1ccc(OC)cc1 C12H13NO
H 1.83 -1.17 -2.47
O 1.00 -4.14 0.77
C 0.15 -0.63 -1.27
H -0.64 5.68 1.42
H -1.06 4.29 -1.28
H 2.32 -3.24 -1.18
C -0.18 3.23 0.42
C 0.04 2.01 -0.11
H -1.53 -0.40 0.04
H 0.19 -3.80 2.65
C -0.75 4.38 -0.24
C -0.21 1.67 -1.51
C 0.66 -2.98 0.15
C 1.48 -2.61 -0.92
H -0.46 2.48 -2.18
C -0.67 -1.01 -0.22
C -0.93 5.56 0.38
H 0.61 -5.47 2.23
N -0.11 0.51 -2.06
H -0.84 -4.73 1.53
H 0.09 3.38 1.46
H 0.47 1.24 0.51
C 1.22 -1.45 -1.63
H -1.35 6.41 -0.13
C -0.43 -2.19 0.49
H -1.09 -2.47 1.29
C 0.19 -4.55 1.86

Harmonic vibrations (cm^-1): 27, 42, 67, 105, 118, 142, 178, 203, 263, 276, 340, 347, 361, 409, 425, 488, 523, 552, 591, 644, 672, 714, 726, 760, 820, 832, 839, 856, 928, 936, 940, 960, 974, 992, 1028, 1030, 1065, 1083, 1122, 1183, 1185, 1194, 1213, 1219, 1265, 1278, 1324, 1328, 1332, 1387, 1430, 1448, 1476, 1480, 1506, 1518, 1543, 1611, 1624, 1656, 1659, 1678, 3018, 3085, 3134, 3148, 3152, 3156, 3185, 3186, 3193, 3194, 3210, 3218, 3246
Zero-point energy: 138.7 kcal/mol
Entropy at 298.15 K (vibrations below 60 cm^-1 counted as 60): 482.7 J/(mol K)
Rotational constants (GHz): 1.801, 0.263, 0.240

## C=C[C@H]1C=CCC[C@H]1c1ccc(N)cc1, C14H17N

32
C=C[C@H]1C=CCC[C@H]1c1ccc(N)cc1 C14H17N
C 1.01 -1.94 -0.17
H 1.32 -4.02 0.25
C 0.99 -3.07 0.64
H -2.68 2.37 -0.98
H 0.13 3.67 -2.84
C -2.82 1.38 -0.56
H 1.57 1.79 0.80
H 2.10 2.85 -1.30
C -0.65 0.54 -1.55
C 0.61 0.49 -0.64
H 1.46 0.37 -1.31
H -2.10 -0.57 -0.31
H -0.60 -0.34 -2.20
N 0.46 -4.12 2.77
C 0.15 2.83 -2.16
H -1.28 1.78 -3.27
H 0.52 -3.92 3.75
C 1.06 2.93 -0.97
H -3.71 1.20 0.03
C 0.59 -0.70 0.29
H 1.37 -2.04 -1.19
C 0.54 -2.98 1.96
C -1.93 0.41 -0.76
H -0.24 -1.65 3.45
H -0.19 0.33 2.01
H -0.16 2.08 0.59
H 0.96 3.91 -0.52
C -0.62 1.77 -2.41
C 0.15 -0.62 1.61
C 0.77 1.84 0.06
C 0.12 -1.74 2.43
H 1.11 -4.84 2.51

Harmonic vibrations (cm^-1): 31, 55, 81, 96, 138, 182, 209, 261, 262, 273, 305, 369, 394, 415, 419, 476, 496, 530, 560, 571, 649, 652, 700, 712, 735, 747, 804, 829, 831, 846, 872, 896, 940, 943, 950, 970, 983, 992, 997, 1032, 1034, 1062, 1072, 1090, 1112, 1119, 1145, 1173, 1200, 1208, 1238, 1254, 1300, 1302, 1307, 1317, 1336, 1346, 1356, 1365, 1379, 1407, 1426, 1449, 1470, 1484, 1499, 1559, 1632, 1657, 1675, 1682, 1702, 3001, 3011, 3014, 3034, 3061, 3085, 3143, 3148, 3158, 3159, 3168, 3170, 3177, 3193, 3235, 3564, 3666
Zero-point energy: 173.8 kcal/mol
Entropy at 298.15 K (vibrations below 60 cm^-1 counted as 60): 482.1 J/(mol K)
Rotational constants (GHz): 1.359, 0.337, 0.319

## C=C[C@H]1C=CCC[C@@H]1c1ccc(N)cc1, C14H17N

32
C=C[C@H]1C=CCC[C@@H]1c1ccc(N)cc1 C14H17N
H -0.14 -2.58 -3.45
H 2.10 -0.11 0.03
C -0.58 1.93 -0.02
H -1.33 -4.14 -1.94
C 0.01 3.09 0.45
C -0.89 -2.95 -0.28
H -1.62 -1.73 -3.05
H 0.20 -0.15 -2.71
C 0.12 -0.98 -2.02
C 0.14 0.75 -0.19
H 3.16 1.94 0.86
C -0.98 -1.12 2.74
H -1.56 -0.27 -0.92
H -2.45 -1.23 1.26
C -1.39 -1.31 1.49
C -0.51 -0.50 -0.71
H -1.64 1.94 -0.27
N 1.99 4.29 1.20
C -0.69 -2.12 -2.62
H -0.58 4.00 0.56
H -1.11 -3.76 0.41
C 1.50 0.78 0.14
H 0.53 -1.73 0.73
H 2.81 4.15 1.76
C 1.36 3.11 0.78
H 1.14 -1.33 -1.81
H 0.07 -1.19 3.00
C 2.10 1.94 0.62
C -0.49 -1.63 0.34
H -1.67 -0.89 3.54
H 1.36 4.94 1.65
C -1.01 -3.16 -1.59

Harmonic vibrations (cm^-1): 33, 49, 62, 83, 118, 180, 230, 242, 258, 262, 300, 359, 387, 414, 420, 430, 482, 539, 554, 564, 647, 651, 676, 687, 729, 743, 809, 828, 835, 855, 878, 910, 932, 945, 948, 969, 984, 995, 1016, 1024, 1033, 1048, 1087, 1099, 1106, 1144, 1150, 1197, 1200, 1214, 1237, 1250, 1285, 1291, 1303, 1308, 1320, 1347, 1354, 1371, 1376, 1392, 1423, 1459, 1471, 1483, 1495, 1559, 1633, 1657, 1675, 1689, 1700, 2999, 3013, 3015, 3030, 3064, 3085, 3132, 3144, 3148, 3163, 3164, 3170, 3179, 3182, 3234, 3564, 3665
Zero-point energy: 173.5 kcal/mol
Entropy at 298.15 K (vibrations below 60 cm^-1 counted as 60): 488.9 J/(mol K)
Rotational constants (GHz): 1.176, 0.359, 0.312

## C#CCCBNC(C)=O, C6H10BNO

19
C#CCCBNC(C)=O C6H10BNO
H -2.64 -0.29 -2.98
H -1.46 0.98 -2.59
H 0.80 -1.57 -1.16
N 0.17 -0.78 -1.19
H 2.15 -0.58 0.66
C 1.66 0.39 0.57
H -0.35 1.26 -0.42
C -1.91 0.05 -2.25
H -2.40 0.25 -1.30
H -1.26 -1.29 3.53
B 0.41 0.34 -0.37
C -0.87 -1.02 -2.09
C -0.53 -0.66 3.10
H 2.20 0.97 2.60
H 2.40 1.07 0.13
C 0.31 0.07 2.62
C 1.31 0.92 1.97
H 0.91 1.93 1.90
O -0.90 -2.06 -2.71

Harmonic vibrations (cm^-1): 24, 44, 118, 130, 152, 172, 210, 306, 326, 344, 500, 513, 564, 589, 645, 651, 694, 822, 841, 873, 884, 958, 1001, 1039, 1052, 1067, 1144, 1168, 1200, 1264, 1318, 1357, 1359, 1413, 1456, 1476, 1488, 1490, 1509, 1783, 2173, 2636, 3018, 3048, 3064, 3071, 3092, 3139, 3179, 3465, 3560
Zero-point energy: 96.3 kcal/mol
Entropy at 298.15 K (vibrations below 60 cm^-1 counted as 60): 422.0 J/(mol K)
Rotational constants (GHz): 2.913, 0.728, 0.677